# Calculated isomers of C12H14N2O (gas phase, 298.15 K, ±0.2 kcal/mol)

isomer: ΔH relative to the lowest isomer listed (kcal/mol)
- CC(=O)N[C@@H]1C[C@H]1/C=C/c1ccncc1: 0.5
- CC(=O)N[C@@H]1C[C@@H]1/C=C\c1ccncc1: 0.8
- CC(=O)N[C@@H]1C[C@H]1/C=C\c1ccncc1: 0.2
- CC(=O)N[C@@H]1C[C@@H]1/C=C/c1ccncc1: 0.0